Reaction energies, calculated (isolated molecules, 298.15 K, ±3 kJ/mol):

{"reaction": "N#CC(O)C(O)CC(F)F + C -> CCC(O)C(O)C#N + FCF", "type": "exchange of groups with methane", "heat_of_reaction_kj_per_mol": 34, "delta_g_kj_per_mol": 27}
{"reaction": "N#CC(O)C(O)CC(F)F + O -> NC(=O)C(O)C(O)CC(F)F", "type": "addition of water to the C≡N bond", "heat_of_reaction_kj_per_mol": -105, "delta_g_kj_per_mol": -53}
{"reaction": "N#CC(O)C(O)CCc1ccccc1 + C -> CC(O)CCc1ccccc1 + N#CCO", "type": "exchange of groups with methane", "heat_of_reaction_kj_per_mol": 33, "delta_g_kj_per_mol": 20}
{"reaction": "N#CC(O)C(O)CCc1ccccc1 + O[N+](=O)[O-] -> N#CC(O)C(O)CCc1ccccc1[N+](=O)[O-] + O", "type": "nitration of the aromatic ring with nitric acid", "heat_of_reaction_kj_per_mol": -116, "delta_g_kj_per_mol": -109}
{"reaction": "N#CCC(O)C(O)C1CO1 + ClCl -> N#CC(Cl)C(O)C(O)C1CO1 + Cl", "type": "chlorination of a saturated carbon", "heat_of_reaction_kj_per_mol": -89, "delta_g_kj_per_mol": -89}
{"reaction": "N#CCC(O)C(O)C1CO1 + O -> N#CCC(O)C(O)C(O)CO", "type": "opening of the epoxide with water", "heat_of_reaction_kj_per_mol": -96, "delta_g_kj_per_mol": -47}
{"reaction": "N#CCC(O)C(O)C=O + ClCl -> N#CCC(O)C(O)(Cl)C=O + Cl", "type": "chlorination of a saturated carbon", "heat_of_reaction_kj_per_mol": -128, "delta_g_kj_per_mol": -125}
{"reaction": "N#CCC(O)C(O)C=O + CO -> COC(O)C(O)C(O)CC#N", "type": "addition of methanol to the carbonyl group", "heat_of_reaction_kj_per_mol": -58, "delta_g_kj_per_mol": 0}
{"reaction": "N#CCC(O)C(O)COC(F)(F)F -> N#CC=CC(O)COC(F)(F)F + O", "type": "loss of water", "heat_of_reaction_kj_per_mol": 50, "delta_g_kj_per_mol": -1}
{"reaction": "N#CCC(O)C(O)COC(F)(F)F + ClCl -> N#CC(Cl)C(O)C(O)COC(F)(F)F + Cl", "type": "chlorination of a saturated carbon", "heat_of_reaction_kj_per_mol": -96, "delta_g_kj_per_mol": -94}
{"reaction": "N#CCC(O)C(O)COc1ccccc1 + ClCl -> N#CCC(O)C(O)(Cl)COc1ccccc1 + Cl", "type": "chlorination of a saturated carbon", "heat_of_reaction_kj_per_mol": -130, "delta_g_kj_per_mol": -125}
{"reaction": "N#CCC(O)C(O)COc1ccccc1 + ClCl -> N#CCC(O)C(O)COc1cccc(Cl)c1 + Cl", "type": "chlorination of the aromatic ring", "heat_of_reaction_kj_per_mol": -124, "delta_g_kj_per_mol": -120}
{"reaction": "N#CCC(O)C(O)F + O -> NC(=O)CC(O)C(O)F", "type": "addition of water to the C≡N bond", "heat_of_reaction_kj_per_mol": -87, "delta_g_kj_per_mol": -36}
{"reaction": "N#CCC(O)C(O)F + ClCl -> N#CC(Cl)C(O)C(O)F + Cl", "type": "chlorination of a saturated carbon", "heat_of_reaction_kj_per_mol": -93, "delta_g_kj_per_mol": -90}
{"reaction": "N#CCCC(O)C(O)OC(F)(F)F + C -> CC(O)C(O)OC(F)(F)F + CCC#N", "type": "exchange of groups with methane", "heat_of_reaction_kj_per_mol": 10, "delta_g_kj_per_mol": 0}
{"reaction": "N#CCCC(O)C(O)OC(F)(F)F + ClCl -> N#CCC(Cl)C(O)C(O)OC(F)(F)F + Cl", "type": "chlorination of a saturated carbon", "heat_of_reaction_kj_per_mol": -111, "delta_g_kj_per_mol": -107}
{"reaction": "N#Cc1ccc(CC(O)C(N)O)cc1 + ClCl -> N#Cc1ccc(CC(O)C(N)O)c(Cl)c1 + Cl", "type": "chlorination of the aromatic ring", "heat_of_reaction_kj_per_mol": -123, "delta_g_kj_per_mol": -118}
{"reaction": "N#Cc1ccc(CC(O)C(N)O)cc1 -> N#Cc1ccc(CC(=O)C(N)O)cc1 + [H][H]", "type": "loss of hydrogen from the alcohol", "heat_of_reaction_kj_per_mol": 71, "delta_g_kj_per_mol": 32}
{"reaction": "NC(=O)C(O)C(O)CC(F)F -> NC(=O)C(=O)C(O)CC(F)F + [H][H]", "type": "loss of hydrogen from the alcohol", "heat_of_reaction_kj_per_mol": 85, "delta_g_kj_per_mol": 46}
{"reaction": "NC(=O)C(O)C(O)CC(F)F + ClCl -> NC(=O)C(O)C(O)C(Cl)C(F)F + Cl", "type": "chlorination of a saturated carbon", "heat_of_reaction_kj_per_mol": -111, "delta_g_kj_per_mol": -108}
{"reaction": "NC(=O)C(O)C(O)CCCO + ClCl -> NC(=O)C(O)C(O)CC(Cl)CO + Cl", "type": "chlorination of a saturated carbon", "heat_of_reaction_kj_per_mol": -126, "delta_g_kj_per_mol": -122}
{"reaction": "NC(=O)C(O)C(O)CCCO -> NC(=O)C(O)=CCCCO + O", "type": "loss of water", "heat_of_reaction_kj_per_mol": 36, "delta_g_kj_per_mol": -16}
{"reaction": "NC(=O)CC(O)C(O)Cc1ccccc1 + ClCl -> NC(=O)CC(O)(Cl)C(O)Cc1ccccc1 + Cl", "type": "chlorination of a saturated carbon", "heat_of_reaction_kj_per_mol": -143, "delta_g_kj_per_mol": -137}
{"reaction": "NC(=O)CC(O)C(O)Cc1ccccc1 + ClCl -> NC(=O)C(Cl)C(O)C(O)Cc1ccccc1 + Cl", "type": "chlorination of a saturated carbon", "heat_of_reaction_kj_per_mol": -112, "delta_g_kj_per_mol": -106}